Electron affinities of radicals, computed (isolated molecules, 298.15 K, from a machine-learned potential, ±0.02 eV):

radical	anion	electron affinity (eV)
O=C[CH]Cc1cccc(C(F)(F)F)c1	O=C[CH-]Cc1cccc(C(F)(F)F)c1	2.259
O=C[CH]Cc1cccc(C2CC2)c1	O=C[CH-]Cc1cccc(C2CC2)c1	2.080
O=C[CH]Cc1cccc(C=O)c1	O=C[CH-]Cc1cccc(C=O)c1	2.269
O=C[CH]Cc1cccc(CO)c1	O=C[CH-]Cc1cccc(CO)c1	2.206
[O]Cc1cccc(CCC=O)c1	O=CCCc1cccc(C[O-])c1	2.282
O=C[CH]Cc1cccc(Cl)c1	O=C[CH-]Cc1cccc(Cl)c1	2.165
O=C[CH]Cc1cccc(F)c1	O=C[CH-]Cc1cccc(F)c1	2.120
O=C[CH]Cc1cccc(O)c1	O=C[CH-]Cc1cccc(O)c1	2.114
[O]c1cccc(CCC=O)c1	O=CCCc1cccc([O-])c1	2.450
O=C[CH]Cc1cccc(S)c1	O=C[CH-]Cc1cccc(S)c1	2.142
O=CCCc1cccc([S])c1	O=CCCc1cccc([S-])c1	2.500